# Computed conformers (gas phase, atoms numbered as in the SMILES, hydrogens last, ±0.4 kJ/mol)

## O=CNS(=O)(=O)C1(B(O)O)CCCC1

conformer,shape,ΔE (kJ/mol)
1,O1-C2-N3-S4 -177°; C2-N3-S4-O5 -21°; N3-S4-C7-B8 -170°; S4-C7-B8-O9 -148°; C7-B8-O9-H17 -175°; hydrogen bond O10-H···O5 1.99 Å,0.0
2,O1-C2-N3-S4 -179°; C2-N3-S4-O5 146°; N3-S4-C7-B8 -59°; S4-C7-B8-O9 -33°; C7-B8-O9-H17 -1°; hydrogen bond O9-H···O5 1.94 Å,3.4
3,O1-C2-N3-S4 178°; C2-N3-S4-O5 -18°; N3-S4-C7-B8 172°; S4-C7-B8-O9 -43°; C7-B8-O9-H17 8°; hydrogen bond O9-H···O6 2.00 Å,4.5
4,O1-C2-N3-S4 -7°; C2-N3-S4-O5 172°; N3-S4-C7-B8 -80°; S4-C7-B8-O9 -43°; C7-B8-O9-H17 20°; hydrogen bond O9-H···O6 1.94 Å,10.8
5,O1-C2-N3-S4 172°; C2-N3-S4-O5 18°; N3-S4-C7-B8 -69°; S4-C7-B8-O9 -134°; C7-B8-O9-H17 -177°; hydrogen bond N3-H···O10 2.25 Å,24.1

## C#CCC(=O)/C(=C/C=C)C(=O)OC

conformer,shape,ΔE (kJ/mol)
1,C2-C3-C4-O5 -139°; C3-C4-C6-C7 -159°; C6-C7-C8-C9 180°; C4-C6-C10-O11 -147°; C6-C10-O12-C13 -176°,0.0
2,C2-C3-C4-O5 -128°; C3-C4-C6-C7 -166°; C6-C7-C8-C9 179°; C4-C6-C10-O11 41°; C6-C10-O12-C13 179°,1.4
3,C2-C3-C4-O5 -7°; C3-C4-C6-C7 -173°; C6-C7-C8-C9 178°; C4-C6-C10-O11 41°; C6-C10-O12-C13 -178°,9.2
4,C2-C3-C4-O5 18°; C3-C4-C6-C7 161°; C6-C7-C8-C9 -179°; C4-C6-C10-O11 144°; C6-C10-O12-C13 -180°,10.2
5,C2-C3-C4-O5 76°; C3-C4-C6-C7 -151°; C6-C7-C8-C9 180°; C4-C6-C10-O11 -151°; C6-C10-O12-C13 -180°,12.1